**Enthalpies of homolysis (calculated, gas phase, 298.15 K, machine-learned potential, ±0.02 eV)**

CC(C)(C)C=CN=[N+]=[N-]

bond: radicals formed | enthalpy of homolysis (eV)
C-C: [CH3] + C[C](C)C=CN=[N+]=[N-] | 3.037
C-C: C[C](C)C + [CH]=CN=[N+]=[N-] | 4.316
C-N: [CH]=CC(C)(C)C + [N]=[N+]=[N-] | 3.714
C-H: [CH2]C(C)(C)C=CN=[N+]=[N-] + [H] | 4.440
C-H: CC(C)(C)[C]=CN=[N+]=[N-] + [H] | 4.804
C-H: CC(C)(C)C=[C]N=[N+]=[N-] + [H] | 4.668

CC(C)C=CN=[N+]=[N-]

C-C: [CH3] + C[CH]C=CN=[N+]=[N-] | 3.112
C-C: C[CH]C + [CH]=CN=[N+]=[N-] | 4.389
C-N: [CH]=CC(C)C + [N]=[N+]=[N-] | 3.747
C-H: [CH2]C(C)C=CN=[N+]=[N-] + [H] | 4.423
C-H: C[C](C)C=CN=[N+]=[N-] + [H] | 3.479
C-H: CC(C)[C]=CN=[N+]=[N-] + [H] | 4.824
C-H: CC(C)C=[C]N=[N+]=[N-] + [H] | 4.702

CN(C)C=CN=[N+]=[N-]

C-N: [CH3] + C[N]C=CN=[N+]=[N-] | 2.702
C-N: C[N]C + [CH]=CN=[N+]=[N-] | 4.138
C-N: [CH]=CN(C)C + [N]=[N+]=[N-] | 3.698
C-H: [CH2]N(C)C=CN=[N+]=[N-] + [H] | 3.947
C-H: CN(C)[C]=CN=[N+]=[N-] + [H] | 4.565
C-H: CN(C)C=[C]N=[N+]=[N-] + [H] | 4.657

COC(=O)C=CN=[N+]=[N-]

C-O: [CH3] + [N-]=[N+]=NC=CC([O])=O | 3.837
C-O: C[O] + [N-]=[N+]=NC=C[C]=O | 4.327
C-C: CO[C]=O + [CH]=CN=[N+]=[N-] | 4.699
C-N: [CH]=CC(=O)OC + [N]=[N+]=[N-] | 3.846
C-H: [CH2]OC(=O)C=CN=[N+]=[N-] + [H] | 4.297
C-H: COC(=O)[C]=CN=[N+]=[N-] + [H] | 5.009
C-H: COC(=O)C=[C]N=[N+]=[N-] + [H] | 4.793

CP(C)C=CN=[N+]=[N-]

C-P: [CH3] + C[P]C=CN=[N+]=[N-] | 3.003
C-P: C[P]C + [CH]=CN=[N+]=[N-] | 3.786
C-N: [CH]=CP(C)C + [N]=[N+]=[N-] | 3.727
C-H: [CH2]P(C)C=CN=[N+]=[N-] + [H] | 4.244
C-H: CP(C)[C]=CN=[N+]=[N-] + [H] | 4.509
C-H: CP(C)C=[C]N=[N+]=[N-] + [H] | 4.659

CS(=O)(=O)C=CN=[N+]=[N-]

C-S: [CH3] + [N-]=[N+]=NC=C[S](=O)=O | 3.144
C-S: C[S](=O)=O + [CH]=CN=[N+]=[N-] | 3.585
C-N: [CH]=CS(C)(=O)=O + [N]=[N+]=[N-] | 3.759
C-H: [CH2]S(=O)(=O)C=CN=[N+]=[N-] + [H] | 4.506
C-H: CS(=O)(=O)[C]=CN=[N+]=[N-] + [H] | 4.970
C-H: CS(=O)(=O)C=[C]N=[N+]=[N-] + [H] | 4.725

CS(=O)C=CN=[N+]=[N-]

C-S: [CH3] + [N-]=[N+]=NC=C[S]=O | 2.176
C-S: C[S]=O + [CH]=CN=[N+]=[N-] | 2.863
C-N: [CH]=CS(C)=O + [N]=[N+]=[N-] | 3.710
C-H: [CH2]S(=O)C=CN=[N+]=[N-] + [H] | 4.450
C-H: CS(=O)[C]=CN=[N+]=[N-] + [H] | 4.798
C-H: CS(=O)C=[C]N=[N+]=[N-] + [H] | 4.729

N#CCC=CN=[N+]=[N-]

C-C: [C]#N + [CH2]C=CN=[N+]=[N-] | 4.422
C-C: [CH2]C#N + [CH]=CN=[N+]=[N-] | 4.122
C-N: [CH]=CCC#N + [N]=[N+]=[N-] | 3.763
C-H: N#C[CH]C=CN=[N+]=[N-] + [H] | 3.381
C-H: N#CC[C]=CN=[N+]=[N-] + [H] | 4.916
C-H: N#CCC=[C]N=[N+]=[N-] + [H] | 4.732